# Conformers, computed (isolated molecules, atoms numbered as in the SMILES, hydrogens last, from a machine-learned potential, ±0.4 kJ/mol)

## C=C(C)/C=C\C(F)(F)F

{"conformer": "1", "shape": "C1-C2-C4-C5 180°; C4-C5-C6-F7 180°", "relative_energy_kj_per_mol": 0.0}
{"conformer": "2", "shape": "C1-C2-C4-C5 -54°; C4-C5-C6-F7 84°", "relative_energy_kj_per_mol": 3.0}

## C=C(C)/C=C\C(F)F

{"conformer": "1", "shape": "C1-C2-C4-C5 45°; C4-C5-C6-F7 -101°", "relative_energy_kj_per_mol": 0.0}
{"conformer": "2", "shape": "C1-C2-C4-C5 179°; C4-C5-C6-F7 155°", "relative_energy_kj_per_mol": 3.2}
{"conformer": "3", "shape": "C1-C2-C4-C5 180°; C4-C5-C6-F7 -60°", "relative_energy_kj_per_mol": 12.8}
{"conformer": "4", "shape": "C1-C2-C4-C5 51°; C4-C5-C6-F7 -84°", "relative_energy_kj_per_mol": 17.1}

## C=C(C)/C=C/[C@H]1CO1

{"conformer": "1", "shape": "C1-C2-C4-C5 179°; C4-C5-C6-C7 152°", "relative_energy_kj_per_mol": 0.0}
{"conformer": "2", "shape": "C1-C2-C4-C5 180°; C4-C5-C6-C7 -68°", "relative_energy_kj_per_mol": 3.0}
{"conformer": "3", "shape": "C1-C2-C4-C5 -38°; C4-C5-C6-C7 -69°", "relative_energy_kj_per_mol": 15.1}
{"conformer": "4", "shape": "C1-C2-C4-C5 -4°; C4-C5-C6-C7 153°", "relative_energy_kj_per_mol": 15.5}
{"conformer": "5", "shape": "C1-C2-C4-C5 37°; C4-C5-C6-C7 -69°", "relative_energy_kj_per_mol": 15.8}

## C=C(C)/C=C/CCO

{"conformer": "1", "shape": "C1-C2-C4-C5 180°; C4-C5-C6-C7 -108°; C5-C6-C7-O8 63°; C6-C7-O8-H20 -49°", "relative_energy_kj_per_mol": 0.0}
{"conformer": "2", "shape": "C1-C2-C4-C5 -180°; C4-C5-C6-C7 -121°; C5-C6-C7-O8 -63°; C6-C7-O8-H20 176°", "relative_energy_kj_per_mol": 5.4}
{"conformer": "3", "shape": "C1-C2-C4-C5 179°; C4-C5-C6-C7 14°; C5-C6-C7-O8 66°; C6-C7-O8-H20 -51°", "relative_energy_kj_per_mol": 5.9}
{"conformer": "4", "shape": "C1-C2-C4-C5 180°; C4-C5-C6-C7 -115°; C5-C6-C7-O8 -176°; C6-C7-O8-H20 -178°", "relative_energy_kj_per_mol": 6.1}
{"conformer": "5", "shape": "C1-C2-C4-C5 179°; C4-C5-C6-C7 -115°; C5-C6-C7-O8 -176°; C6-C7-O8-H20 -64°", "relative_energy_kj_per_mol": 6.2}